## Computed bonds broken and formed (isolated molecules, 298.15 K, bond dissociation enthalpies in kJ/mol, ±2 kJ/mol)

Cc1cccc(OO)c1 + Cl (hydrogen chloride) → Cc1cccc(Cl)c1 + OO (hydrogen peroxide); broken C-O in Cc1cccc(OO)c1 348.5, Cl-H in Cl (hydrogen chloride) 431.1; formed C-Cl in Cc1cccc(Cl)c1 405.6, O-H in OO (hydrogen peroxide) 363.8; ΔH 779.6 - 769.4 = 10.2 kJ/mol